Bond lengths and angles, computed (gas phase, atoms numbered as in the SMILES, hydrogens last)

**CP(C)[C@@]1(S(=O)(=O)[C@H]2CNOC[C@@H](C=O)C2)CCCS1**

bond	length (Å)
C1-P2	1.837
P2-C3	1.830
P2-C4	1.884
C4-S5	1.818
S5=O6	1.440
S5=O7	1.440
S5-C8	1.804
C8-C9	1.532
C9-N10	1.461
N10-O11	1.437
O11-C12	1.412
C12-C13	1.533
C13-C14	1.509
C14=O15	1.208
C13-C16	1.526
C4-C17	1.546
C17-C18	1.523
C18-C19	1.521
C19-S20	1.822
S20-C4	1.829
C16-C8	1.524

angle	value (degrees)
C1-P2-C3	100.3
C1-P2-C4	103.7
C3-P2-C4	105.2
P2-C4-S5	113.4
P2-C4-C17	106.4
P2-C4-S20	107.3
S5-C4-C17	111.1
S5-C4-S20	111.4
C17-C4-S20	106.9
C4-S5-O6	108.0
C4-S5-O7	106.6
C4-S5-C8	110.3
O6-S5-O7	119.0
O6-S5-C8	104.6

**CN(CCF)C(=O)Cc1ccc(C(F)(F)F)cc1**

bond	length (Å)
C1-N2	1.453
N2-C3	1.454
C3-C4	1.509
C4-F5	1.392
N2-C6	1.360
C6=O7	1.225
C6-C8	1.518
C8-C9	1.510
C9:C10	1.393
C10:C11	1.390
C11:C12	1.389
C12-C13	1.499
C13-F14	1.342
C13-F15	1.337
C13-F16	1.338
C12:C17	1.391
C17:C18	1.388
C18:C9	1.396

angle	value (degrees)
C1-N2-C3	117.7
C1-N2-C6	124.1
C3-N2-C6	116.7
N2-C3-C4	112.9
C3-C4-F5	109.5
N2-C6-O7	121.6
N2-C6-C8	118.1
O7-C6-C8	120.3
C6-C8-C9	111.2
C8-C9-C10	121.1
C8-C9-C18	119.9
C10-C9-C18	119.0
C9-C10-C11	120.8
C10-C11-C12	119.6

**N[C@@]12C[C@@H](Cl)OC[C@H]1C[C@@H](O)C(/C=N/O)(/C=N/O)C2**

bond	length (Å)
N1-C2	1.464
C2-C3	1.536
C3-C4	1.524
C4-Cl5	1.841
C4-O6	1.374
O6-C7	1.431
C7-C8	1.513
C8-C9	1.519
C9-C10	1.518
C10-O11	1.413
C10-C12	1.541
C12-C13	1.516
C13=N14	1.272
N14-O15	1.405
C12-C16	1.509
C16=N17	1.272
N17-O18	1.401
C12-C19	1.546
C8-C2	1.537
C19-C2	1.527

angle	value (degrees)
N1-C2-C3	114.0
N1-C2-C8	109.4
N1-C2-C19	108.4
C3-C2-C8	107.1
C3-C2-C19	109.8
C8-C2-C19	108.1
C2-C3-C4	114.0
C3-C4-Cl5	110.8
C3-C4-O6	114.4
Cl5-C4-O6	110.4
C4-O6-C7	114.9
O6-C7-C8	110.6
C7-C8-C9	113.6
C7-C8-C2	109.9

**Cc1c[nH]c(N(C)C)n1**

bond	length (Å)
C1-C2	1.487
C2:C3	1.360
C3:N4	1.390
N4:C5	1.361
C5-N6	1.384
N6-C7	1.451
N6-C8	1.453
C5:N9	1.312
N9:C2	1.387

angle	value (degrees)
C1-C2-C3	128.9
C1-C2-N9	120.9
C3-C2-N9	110.2
C2-C3-N4	105.7
C3-N4-C5	106.7
N4-C5-N6	122.6
N4-C5-N9	111.9
N6-C5-N9	125.4
C5-N6-C7	116.0
C5-N6-C8	113.6
C7-N6-C8	113.2
C5-N9-C2	105.5

**C=Cc1nnncc1C(C)(C)CCCc1cc2ncnnc2nn1**

bond	length (Å)
C1=C2	1.336
C2-C3	1.473
C3:N4	1.350
N4:N5	1.312
N5:N6	1.320
N6:C7	1.335
C7:C8	1.389
C8-C9	1.527
C9-C10	1.535
C9-C11	1.532
C9-C12	1.544
C12-C13	1.535
C13-C14	1.534
C14-C15	1.500
C15:C16	1.374
C16:C17	1.399
C17:N18	1.359
N18:C19	1.303
C19:N20	1.379
N20:N21	1.291
N21:C22	1.366
C22:N23	1.358
N23:N24	1.298
C8:C3	1.405
N24:C15	1.373
C22:C17	1.398

angle	value (degrees)
C1-C2-C3	122.5
C2-C3-N4	113.4
C2-C3-C8	126.0
N4-C3-C8	120.6
C3-N4-N5	122.1
N4-N5-N6	120.8
N5-N6-C7	118.8
N6-C7-C8	124.8
C7-C8-C9	121.3
C7-C8-C3	112.9
C9-C8-C3	125.8
C8-C9-C10	110.6
C8-C9-C11	111.5
C8-C9-C12	109.3

**CC(=O)/C(=C/c1ccc(C)cc1)C1CC1**

bond	length (Å)
C1-C2	1.512
C2=O3	1.216
C2-C4	1.494
C4=C5	1.349
C5-C6	1.466
C6:C7	1.399
C7:C8	1.387
C8:C9	1.395
C9-C10	1.502
C9:C11	1.395
C11:C12	1.389
C4-C13	1.486
C13-C14	1.503
C14-C15	1.501
C12:C6	1.398
C15-C13	1.504

angle	value (degrees)
C1-C2-O3	120.1
C1-C2-C4	120.1
O3-C2-C4	119.8
C2-C4-C5	119.2
C2-C4-C13	114.9
C5-C4-C13	125.9
C4-C5-C6	129.0
C5-C6-C7	118.6
C5-C6-C12	123.3
C7-C6-C12	118.0
C6-C7-C8	121.1
C7-C8-C9	120.8
C8-C9-C10	120.9
C8-C9-C11	118.1